# Calculated enthalpies of homolysis (isolated molecules, 298.15 K, ±1.9 kJ/mol)

## BrC1CCOC1

bond  radicals formed                     enthalpy of homolysis (kJ/mol)
C-H   Br[C]1CCOC1 + [H] (hydrogen atom)   407.6
C-H   BrC1[CH]COC1 + [H] (hydrogen atom)  400.6
C-H   BrC1C[CH]OC1 + [H] (hydrogen atom)  395.0
C-H   BrC1[CH]OCC1 + [H] (hydrogen atom)  366.6
C-Br  [Br] (bromine atom) + [CH]1CCOC1    288.3

## BrC1COC(Br)C1

bond  radicals formed                         enthalpy of homolysis (kJ/mol)
C-H   Br[C]1COC(Br)C1 + [H] (hydrogen atom)   406.6
C-H   Br[C]1CC(Br)CO1 + [H] (hydrogen atom)   406.2
C-H   BrC1[CH]C(Br)OC1 + [H] (hydrogen atom)  391.7
C-H   BrC1[CH]OC(Br)C1 + [H] (hydrogen atom)  387.9
C-Br  BrC1C[CH]OC1 + [Br] (bromine atom)      287.4
C-Br  [Br] (bromine atom) + BrC1C[CH]CO1      283.0

## BrC1COC(Cc2ccccc2)C1

bond  radicals formed                                 enthalpy of homolysis (kJ/mol)
C-H   BrC1COC(Cc2cc[c]cc2)C1 + [H] (hydrogen atom)    472.5
C-H   BrC1COC(Cc2c[c]ccc2)C1 + [H] (hydrogen atom)    471.2
C-H   BrC1COC(Cc2[c]cccc2)C1 + [H] (hydrogen atom)    469.6
C-C   [CH2]C1CC(Br)CO1 + [c]1ccccc1 (phenyl radical)  438.8
C-H   Br[C]1COC(Cc2ccccc2)C1 + [H] (hydrogen atom)    411.2
C-H   BrC1[CH]C(Cc2ccccc2)OC1 + [H] (hydrogen atom)   401.9
C-H   BrC1CO[C](Cc2ccccc2)C1 + [H] (hydrogen atom)    392.8
C-H   BrC1COC([CH]c2ccccc2)C1 + [H] (hydrogen atom)   383.0
C-H   BrC1[CH]OC(Cc2ccccc2)C1 + [H] (hydrogen atom)   370.0
C-C   BrC1C[CH]OC1 + [CH2]c1ccccc1 (benzyl radical)   317.2
C-Br  [Br] (bromine atom) + [CH]1COC(Cc2ccccc2)C1     291.4

## C#CC1CC(Br)CO1

bond  radicals formed                          enthalpy of homolysis (kJ/mol)
C-H   [C]#CC1CC(Br)CO1 + [H] (hydrogen atom)   556.7
C-C   [C]#C + BrC1C[CH]OC1                     494.0
C-H   C#CC1C[C](Br)CO1 + [H] (hydrogen atom)   406.3
C-H   C#CC1[CH]C(Br)CO1 + [H] (hydrogen atom)  405.4
C-H   C#CC1CC(Br)[CH]O1 + [H] (hydrogen atom)  377.9
C-H   C#C[C]1CC(Br)CO1 + [H] (hydrogen atom)   347.5
C-Br  C#CC1C[CH]CO1 + [Br] (bromine atom)      286.0